Conformers, calculated (isolated molecules, atoms numbered as in the SMILES, hydrogens last, machine-learned potential, ±0.1 kcal/mol)

C[C@]1(OC(=O)c2cnccn2)C[C@@H]2SCC[C@]2(C(F)F)N1:

| conformer | shape | relative energy (kcal/mol) |
| --- | --- | --- |
| 1 | C1-C2-O3-C4 70°; C2-O3-C4-O5 -6°; O3-C4-C6-C7 160°; C16-C17-C18-F19 55° | 0.00 |
| 2 | C1-C2-O3-C4 70°; C2-O3-C4-O5 -3°; O3-C4-C6-C7 174°; C16-C17-C18-F19 52°; hydrogen bond N21-H···O5 2.29 Å | 1.63 |
| 3 | C1-C2-O3-C4 74°; C2-O3-C4-O5 -3°; O3-C4-C6-C7 -178°; C16-C17-C18-F19 -66°; hydrogen bond N21-H···O5 2.21 Å | 1.86 |
| 4 | C1-C2-O3-C4 75°; C2-O3-C4-O5 -1°; O3-C4-C6-C7 -172°; C16-C17-C18-F19 -69°; hydrogen bond N21-H···O5 2.14 Å | 2.34 |
| 5 | C1-C2-O3-C4 74°; C2-O3-C4-O5 -5°; O3-C4-C6-C7 -13°; C16-C17-C18-F19 -67°; hydrogen bond N21-H···O5 2.22 Å | 3.08 |

C[C@]1(OC(=O)c2cnccn2)C[C@@H]2SCC[C@@]2(C(F)F)N1:

| conformer | shape | relative energy (kcal/mol) |
| --- | --- | --- |
| 1 | C1-C2-O3-C4 70°; C2-O3-C4-O5 -6°; O3-C4-C6-C7 176°; C16-C17-C18-F19 -172° | 0.00 |
| 2 | C1-C2-O3-C4 70°; C2-O3-C4-O5 -6°; O3-C4-C6-C7 -14°; C16-C17-C18-F19 72° | 1.32 |
| 3 | C1-C2-O3-C4 -63°; C2-O3-C4-O5 -1°; O3-C4-C6-C7 -177°; C16-C17-C18-F19 -173° | 1.74 |
| 4 | C1-C2-O3-C4 -179°; C2-O3-C4-O5 10°; O3-C4-C6-C7 -171°; C16-C17-C18-F19 -164° | 2.48 |
| 5 | C1-C2-O3-C4 179°; C2-O3-C4-O5 10°; O3-C4-C6-C7 -1°; C16-C17-C18-F19 -165° | 3.40 |

C[C@]1(OC(=O)n2cccc2)CC[C@H](C#N)C1:

| conformer | shape | relative energy (kcal/mol) |
| --- | --- | --- |
| 1 | C1-C2-O3-C4 176°; C2-O3-C4-O5 -1°; O3-C4-N6-C7 -180° | 0.00 |
| 2 | C1-C2-O3-C4 -66°; C2-O3-C4-O5 0°; O3-C4-N6-C7 179° | 0.31 |
| 3 | C1-C2-O3-C4 64°; C2-O3-C4-O5 1°; O3-C4-N6-C7 180° | 0.37 |
| 4 | C1-C2-O3-C4 65°; C2-O3-C4-O5 -1°; O3-C4-N6-C7 -179° | 0.37 |
| 5 | C1-C2-O3-C4 67°; C2-O3-C4-O5 2°; O3-C4-N6-C7 0° | 0.41 |

C[C@]1(OC(=O)n2cccc2)CC[C@@H](C#N)C1:

| conformer | shape | relative energy (kcal/mol) |
| --- | --- | --- |
| 1 | C1-C2-O3-C4 -66°; C2-O3-C4-O5 4°; O3-C4-N6-C7 -176° | 0.00 |
| 2 | C1-C2-O3-C4 64°; C2-O3-C4-O5 1°; O3-C4-N6-C7 0° | 1.23 |
| 3 | C1-C2-O3-C4 -176°; C2-O3-C4-O5 0°; O3-C4-N6-C7 -1° | 1.26 |
| 4 | C1-C2-O3-C4 -67°; C2-O3-C4-O5 -2°; O3-C4-N6-C7 179° | 1.68 |
| 5 | C1-C2-O3-C4 68°; C2-O3-C4-O5 1°; O3-C4-N6-C7 0° | 1.80 |

CC(C)(C)[C@H](O[C@]1(C)CCCCNC1)C(=O)n1ncnn1:

| conformer | shape | relative energy (kcal/mol) |
| --- | --- | --- |
| 1 | C1-C2-C5-O6 -68°; C2-C5-O6-C7 149°; C5-O6-C7-C8 -63°; C2-C5-C15-O16 83°; C5-C15-N17-N18 166° | 0.00 |
| 2 | C1-C2-C5-O6 174°; C2-C5-O6-C7 145°; C5-O6-C7-C8 -69°; C2-C5-C15-O16 80°; C5-C15-N17-N18 -11° | 0.37 |
| 3 | C1-C2-C5-O6 -67°; C2-C5-O6-C7 147°; C5-O6-C7-C8 -63°; C2-C5-C15-O16 81°; C5-C15-N17-N18 168° | 1.44 |
| 4 | C1-C2-C5-O6 -67°; C2-C5-O6-C7 152°; C5-O6-C7-C8 61°; C2-C5-C15-O16 81°; C5-C15-N17-N18 -13° | 1.45 |
| 5 | C1-C2-C5-O6 -68°; C2-C5-O6-C7 147°; C5-O6-C7-C8 -68°; C2-C5-C15-O16 80°; C5-C15-N17-N18 170° | 1.96 |

CC(C)(C)[C@H](O[C@@]1(C)CCCCNC1)C(=O)n1ncnn1:

| conformer | shape | relative energy (kcal/mol) |
| --- | --- | --- |
| 1 | C1-C2-C5-O6 54°; C2-C5-O6-C7 161°; C5-O6-C7-C8 61°; C2-C5-C15-O16 78°; C5-C15-N17-N18 168° | 0.00 |
| 2 | C1-C2-C5-O6 52°; C2-C5-O6-C7 147°; C5-O6-C7-C8 -68°; C2-C5-C15-O16 80°; C5-C15-N17-N18 170° | 0.30 |
| 3 | C1-C2-C5-O6 -68°; C2-C5-O6-C7 151°; C5-O6-C7-C8 47°; C2-C5-C15-O16 81°; C5-C15-N17-N18 170° | 0.54 |
| 4 | C1-C2-C5-O6 51°; C2-C5-O6-C7 159°; C5-O6-C7-C8 69°; C2-C5-C15-O16 77°; C5-C15-N17-N18 168° | 1.10 |